**Torsional energies, computed (gas phase, the rest relaxed at each angle, atoms numbered as in the SMILES, hydrogens last, from a machine-learned potential, ±0.4 kJ/mol)**

ClCC1=NNCC1:

| Cl1-C2-C3-N4 angle (degrees) | relative energy (kJ/mol) |
| --- | --- |
| 0 | 14 |
| 30 | 16 |
| 60 | 16 |
| 90 | 5 |
| 120 | 0 |
| 150 | 4 |
| 180 | 12 |
| 210 | 4 |
| 240 | 0 |
| 270 | 5 |
| 300 | 16 |
| 330 | 16 |

FC(F)(F)[C@@H]1CSCS1:

| F1-C2-C5-C6 angle (degrees) | relative energy (kJ/mol) |
| --- | --- |
| 0 | 23 |
| 30 | 9 |
| 60 | 0 |
| 90 | 12 |
| 120 | 23 |
| 150 | 10 |
| 180 | 0 |
| 210 | 11 |
| 240 | 23 |
| 270 | 10 |
| 300 | 0 |
| 330 | 12 |

CC(=O)N[C@@H]1COC1=O:

| C2-N4-C5-C6 angle (degrees) | relative energy (kJ/mol) |
| --- | --- |
| 0 | 18 |
| 30 | 9 |
| 60 | 2 |
| 90 | 15 |
| 120 | 37 |
| 150 | 29 |
| 180 | 13 |
| 210 | 5 |
| 240 | 2 |
| 270 | 1 |
| 300 | 1 |
| 330 | 9 |

C#CNC(C)=O:

| C2-N3-C4-C5 angle (degrees) | relative energy (kJ/mol) |
| --- | --- |
| 0 | 0 |
| 30 | 5 |
| 60 | 21 |
| 90 | 48 |
| 120 | 39 |
| 150 | 16 |
| 180 | 9 |
| 210 | 16 |
| 240 | 39 |
| 270 | 48 |
| 300 | 21 |
| 330 | 5 |